# Tautomeric equilibria (calculated, isolated molecules, 298.15 K, ±0.3 to 0.7 kcal/mol)

tautomer A: tautomer B | ΔH (A to B) (kcal/mol) | ΔG (A to B) (kcal/mol)
C#CCC(=O)F: C#CC=C(O)F | 15.5 | 16.0
CN(C)CC(=O)CC(O)c1ccc(Cl)cc1: CN(C)C=C(O)CC(O)c1ccc(Cl)cc1 | 6.4 | 5.3
CN(C)CC(=O)CC(O)c1ccc(Cl)cc1: CN(C)CC(O)=CC(O)c1ccc(Cl)cc1 | 9.2 | 8.0
NC(C(=O)OC[N+](=O)[O-])C(F)(F)F: N=C(C(O)OC=[N+]([O-])O)C(F)(F)F | 33.1 | 32.9
NC(C(=O)OC[N+](=O)[O-])C(F)(F)F: NC(=C(O)OC=[N+]([O-])O)C(F)(F)F | 36.7 | 36.1
NC(C(=O)OC[N+](=O)[O-])C(F)(F)F: NC(=C(O)OC[N+](=O)[O-])C(F)(F)F | 21.7 | 21.8
NC(C(=O)OC[N+](=O)[O-])C(F)(F)F: N=C(C(O)OC[N+](=O)[O-])C(F)(F)F | 20.4 | 20.5
NCCC(N)C(N)=O: NCCC(N)=C(N)O | 21.8 | 21.9
NCCC(N)C(N)=O: NCC=C(N)C(N)O | 25.2 | 24.8
NCCC(N)C(N)=O: N=C(CCN)C(N)O | 20.4 | 20.5
NCCC(N)C(N)=O: N=C(O)C(N)CCN | 12.5 | 12.9
Nc1cc2cccc(S)c2[nH]1: NC1=Nc2c(S)cccc2C1 | -1.4 | -0.9
Nc1cc2cccc(S)c2[nH]1: N=C1Cc2cccc(S)c2N1 | 2.0 | 2.0
O=CCC(=O)C[N+](=O)[O-]: O=CCC(O)=C=[N+]([O-])O | 45.4 | 44.5
O=CCC(=O)C[N+](=O)[O-]: O=CC=C(O)C[N+](=O)[O-] | -3.4 | -2.4
O=CCC(=O)C[N+](=O)[O-]: O=CCC(=O)C=[N+]([O-])O | 4.2 | 5.1
O=CCC(=O)C[N+](=O)[O-]: O=CCC(O)=C[N+](=O)[O-] | -0.2 | 0.5